Tautomers (calculated, gas phase, 298.15 K, machine-learned potential, ±1.9 kJ/mol)

| tautomer A | tautomer B | ΔH (A to B) (kJ/mol) | ΔG (A to B) (kJ/mol) | B at equilibrium (%) |
| --- | --- | --- | --- | --- |
| O=C(C=C(O)c1ccc(F)cc1)CC1CCC1 | OC(=CC1CCC1)C=C(O)c1ccc(F)cc1 | 73.1 | 71.0 | <1 |
| O=C(C=C(O)c1ccc(F)cc1)CC1CCC1 | O=C(C=C(O)CC1CCC1)c1ccc(F)cc1 | -2.1 | -1.4 | 64 |
| O=C(C=C(O)c1ccc(F)cc1)CC1CCC1 | O=C(CC(O)=CC1CCC1)c1ccc(F)cc1 | 50.8 | 49.4 | <1 |
| O=C(C=C(O)c1ccc(F)cc1)CC1CCC1 | O=C(CC(=O)c1ccc(F)cc1)CC1CCC1 | 10.0 | 8.1 | 4 |
| CCN1CC(C(C)(C)C)CC1=O | CCN1CC(C(C)(C)C)C=C1O | 114.2 | 116.3 | <1 |
| Nc1ccc([N+](=O)[O-])[nH]1 | N=C1CC=C([N+](=O)[O-])N1 | 50.8 | 48.9 | <1 |
| Nc1ccc([N+](=O)[O-])[nH]1 | NC1=NC([N+](=O)[O-])=CC1 | 38.8 | 38.3 | <1 |
| Nc1ccc([N+](=O)[O-])[nH]1 | NC1=CCC([N+](=O)[O-])=N1 | 62.9 | 62.4 | <1 |
| Nc1ccc([N+](=O)[O-])[nH]1 | N=C1CCC([N+](=O)[O-])=N1 | 55.7 | 53.8 | <1 |
| C#Cc1nc(CC)cc(S(C)(=O)=O)n1 | C#CC1=NC(=CC)C=C(S(C)(=O)=O)N1 | 64.0 | 63.2 | <1 |
| CCC1CC(S)C(=O)O1 | CCC1CC(=S)C(O)O1 | 103.3 | 102.8 | <1 |
| CCC1CC(S)C(=O)O1 | CCC1CC(S)=C(O)O1 | 83.2 | 82.6 | <1 |
| CCC1CC(S)C(=O)O1 | CCC1C=C(S)C(O)O1 | 95.4 | 93.1 | <1 |
| CN(C)C=NC(=O)CS(C)(=O)=O | CN(C)C=NC(O)=CS(C)(=O)=O | 34.8 | 36.0 | <1 |
| CC(=O)C1CCC(CN)C1 | CC(O)=C1CCC(CN)C1 | 36.9 | 36.0 | <1 |
| CC(=O)C1CCC(CN)C1 | C=C(O)C1CCC(CN)C1 | 50.5 | 51.9 | <1 |